Proton affinities, computed (gas phase, 298.15 K, from a machine-learned potential, ±0.6 kcal/mol)

**CC(=O)NN1CCN(Br)CC1**

ion formed: atom | proton affinity (kcal/mol)
CC(=O)N[NH+]1CCN(Br)CC1: N | 220.1
CC(=O)NN1CC[NH+](Br)CC1: N | 216.7
CC(=[OH+])NN1CCN(Br)CC1: O | 215.5

**CC(=O)NN1CCN(C(C)(C)C)CC1**

CC(=O)NN1CC[NH+](C(C)(C)C)CC1: N | 241.2
CC(=O)N[NH+]1CCN(C(C)(C)C)CC1: N | 227.9
CC(=[OH+])NN1CCN(C(C)(C)C)CC1: O | 224.2

**CC(=O)NN1CCN(C(C)C)CC1**

CC(=O)N[NH+]1CCN(C(C)C)CC1: N | 227.2
CC(=[OH+])NN1CCN(C(C)C)CC1: O | 223.7